# Calculated geometry of Br[C@H](CC1CCC1)[C@@H]1CO1, C8H13BrO (isolated molecules, Å, at the energy minimum)

23
C8H13BrO
Br -1.523 2.163 1.079
C 0.146 1.305 0.512
C 0.120 -0.181 0.804
C -0.910 -0.941 -0.000
C -0.846 -2.484 -0.016
C -1.250 -2.436 -1.506
C -0.768 -0.969 -1.540
C 1.266 2.010 1.212
C 1.957 3.129 0.587
O 2.543 1.819 0.599
H 0.208 1.492 -0.559
H 1.118 -0.557 0.555
H -0.031 -0.338 1.875
H -1.916 -0.615 0.270
H -1.485 -3.029 0.674
H 0.183 -2.827 0.101
H -2.330 -2.496 -1.622
H -0.779 -3.143 -2.185
H 0.283 -0.907 -1.830
H -1.344 -0.253 -2.123
H 1.266 1.930 2.294
H 2.462 3.858 1.205
H 1.627 3.470 -0.386

Rotational constants (GHz): 1.189, 0.585, 0.434